# Computed reaction thermochemistry (gas phase, 298.15 K, ±0.03 eV)

reaction: ΔH (eV) | ΔG (eV) | log10 K
CC(=O)CCC(=O)OP(=O)(O)O + ClCl -> CC(=O)C(Cl)CC(=O)OP(=O)(O)O + Cl: -1.105 | -1.112 | 18.8
CC(=O)CCC(=O)OP(=O)(O)O + O -> CC(=O)CCC(=O)O + O=P(O)(O)O: -0.127 | -0.242 | 4.1
CC(=O)CCC(=O)OP(=O)(O)O + O -> CC(O)(O)CCC(=O)OP(=O)(O)O: -0.175 | 0.339 | -5.7
CC(=O)CCC(=O)OP(=O)(O)O + [H][H] -> CC(O)CCC(=O)OP(=O)(O)O: -0.536 | -0.179 | 3.0
CS(=O)(=O)C1CN(C2CC2)CCO1 + [H][H] -> CC(C)N1CCOC(S(C)(=O)=O)C1: -1.541 | -1.196 | 20.2
CS(=O)(=O)C1CN(C2CC2)CCO1 + [H][H] -> CCCN1CCOC(S(C)(=O)=O)C1: -1.498 | -1.155 | 19.5
CS(=O)(=O)C1CN(C2CC2)CCO1 + ClCl -> CS(=O)(=O)C1OCCN(C2CC2)C1Cl + Cl: -1.385 | -1.347 | 22.8
CS(=O)(=O)C1CN(C2CC2)CCO1 + ClCl -> CS(=O)(=O)C1CN(C2CC2)CC(Cl)O1 + Cl: -1.389 | -1.364 | 23.1
CCC1CCC1N(C)C + C -> CC + CC1CCC1N(C)C: 0.123 | 0.087 | -1.5
CCC1CCC1N(C)C + [H][H] -> CCCCCCN(C)C: -1.249 | -0.952 | 16.1
CCC1CCC1N(C)C + [H][H] -> CCC(C)C(C)N(C)C: -1.272 | -0.933 | 15.8
CCC1CCC1N(C)C + ClCl -> CCC1(Cl)CCC1N(C)C + Cl: -1.450 | -1.395 | 23.6